Calculated isomers (isolated molecules, 298.15 K):

C8H16N2O2 (±0.01 eV)

isomer,enthalpy above the lowest of these (eV)
CN(C)[C@@H]1CCC[C@H](C(=O)O)N1,0.000
CN(C)[C@@H]1CCC[C@@H](C(=O)O)N1,0.026

C12H11NO (±0.01 eV)

isomer,enthalpy above the lowest of these (eV)
C#C/N=C/C=C/c1ccc(OC)cc1,0.000
C#C/N=C\C=C\c1ccc(OC)cc1,0.025
C#C/N=C/C=C\c1ccc(OC)cc1,0.150
C#C/N=C\C=C/c1ccc(OC)cc1,0.176

C7H14O2 (±0.008 eV)

isomer,enthalpy above the lowest of these (eV)
CC[C@@H]1C[C@@H](OC)CO1,0.000
CC[C@@H]1C[C@H](OC)CO1,0.034

C10H16O3 (±0.02 eV)

isomer,enthalpy above the lowest of these (eV)
CC[C@@H]1C[C@@H](OC(C)=O)CCC1=O,0.000
CC(=O)O[C@@H]1CCC=C[C@H]1CCO,0.699
COC(=O)[C@@]12CCC[C@@H]1COCC2,0.733
C=C[C@@H](CC)OC/C=C/C(=O)OC,2.067
C[C@@H](C[C@@H]1CO1)OC(=O)CC1CC1,2.398
CC#CC[C@@H](C)OC(=O)CCOC,2.407